Calculated conformers of CN[C@H]1[C@H]2CCC[C@@H]2[C@H]1C(C)=O (gas phase, atoms numbered as in the SMILES, hydrogens last, from a machine-learned potential, ±0.1 kcal/mol)

conformer: shape | relative energy (kcal/mol)
1: C1-N2-C3-C4 83°; C8-C9-C10-C11 -46°; hydrogen bond N2-H···O12 2.24 Å | 0.00
2: C1-N2-C3-C4 177°; C8-C9-C10-C11 -154° | 1.19
3: C1-N2-C3-C4 82°; C8-C9-C10-C11 174° | 2.43